Calculated reaction enthalpies from bond strengths (isolated molecules, 298.15 K, bond dissociation enthalpies in kcal/mol, from a machine-learned potential, ±0.5 kcal/mol):

CCC(O)C(C)=O + BrBr -> CC(=O)C(O)CBr + CBr
Broken: C-C in CCC(O)C(C)=O 90.4, Br-Br in BrBr 46.0
Formed: C-Br in CC(=O)C(O)CBr 70.6, C-Br in CBr 70.2
ΔH = 136.4 - 140.8 = -4.4 kcal/mol

COC(=O)C(O)C(C)=O + Cl -> COC(=O)Cl + CC(=O)CO
Broken: C-C in COC(=O)C(O)C(C)=O 71.7, Cl-H in Cl 103.0
Formed: C-Cl in COC(=O)Cl 86.0, C-H in CC(=O)CO 80.9
ΔH = 174.7 - 166.9 = 7.8 kcal/mol